## Computed reaction enthalpies from bond strengths (isolated molecules, 298.15 K, bond dissociation enthalpies in kJ/mol, ±2 kJ/mol)

CC(C)c1ccc(O)o1 + hydrogen chloride, Cl -> CC(C)c1ccc(Cl)o1 + water, O: ΔH 2.4 kJ/mol
  broken: C-O in CC(C)c1ccc(O)o1 490.0, Cl-H in hydrogen chloride, Cl 431.1
  formed: C-Cl in CC(C)c1ccc(Cl)o1 422.3, O-H in water, O 496.4

CC(C)(C)c1ncccc1C=O + hydrogen, [H][H] -> 3-formylpyridine, O=Cc1cccnc1 + isobutane, CC(C)C: ΔH -41.6 kJ/mol
  broken: C-C in CC(C)(C)c1ncccc1C=O 377.1, H-H in hydrogen, [H][H] 435.4
  formed: C-H in 3-formylpyridine, O=Cc1cccnc1 449.2, C-H in isobutane, CC(C)C 404.9

C#CCc1ccc(Cl)cc1 + hydrogen chloride, Cl -> C#CCc1ccc(Cl)c(Cl)c1 + hydrogen, [H][H]: ΔH 71.1 kJ/mol
  broken: C-H in C#CCc1ccc(Cl)cc1 478.9, Cl-H in hydrogen chloride, Cl 431.1
  formed: C-Cl in C#CCc1ccc(Cl)c(Cl)c1 403.5, H-H in hydrogen, [H][H] 435.4